A relaxed molecule, calculated positions (Å). Atoms in no particular order

C1: at (3.051, 3.057, -2.924)
N2: at (0.160, 3.638, -0.997)
C3: at (0.419, -0.125, -0.496)
H4: at (-0.396, -0.448, 3.366)
N5: at (1.526, 0.480, -1.092)
C6: at (-2.933, -2.526, 2.584)
H7: at (-0.378, -0.363, -1.192)
C8: at (-0.788, -1.191, 1.392)
H9: at (-2.293, -1.632, 4.421)
H10: at (3.967, 3.215, -3.472)
H11: at (0.535, 1.080, -2.792)
C12: at (-1.629, -2.018, 0.638)
H13: at (1.111, -0.128, 1.477)
Cl14: at (-4.265, -3.355, 3.318)
C15: at (0.326, -0.448, 0.801)
H16: at (-3.345, -3.314, 0.635)
C17: at (2.521, 1.841, -2.830)
H18: at (-1.434, -2.170, -0.415)
C19: at (1.256, 1.504, -2.089)
C20: at (-2.104, -1.733, 3.362)
H21: at (2.996, 0.984, -3.291)
C22: at (-2.701, -2.676, 1.222)
C23: at (0.628, 2.708, -1.501)
H24: at (2.224, 0.780, -0.424)
H25: at (2.586, 3.917, -2.462)
C26: at (-1.039, -1.075, 2.762)

Bonds of each atom but hydrogen, with their lengths:
C1: H10 1.079, C17 1.330, H25 1.081
N2: C23 1.157
C3: N5 1.395, H7 1.085, C15 1.340
N5: C3 1.395, C19 1.454, H24 1.012
C6: Cl14 1.732, C20 1.386, C22 1.390
C8: C12 1.400, C15 1.464, C26 1.398
C12: C8 1.400, H18 1.082, C22 1.387
Cl14: C6 1.732
C15: C3 1.340, C8 1.464, H13 1.084
C17: C1 1.330, C19 1.504, H21 1.083
C19: N5 1.454, H11 1.093, C17 1.504, C23 1.480
C20: C6 1.386, H9 1.080, C26 1.388
C22: C6 1.390, C12 1.387, H16 1.080
C23: N2 1.157, C19 1.480
C26: H4 1.082, C8 1.398, C20 1.388

Double bonds: C1=C17, C3=C15
Triple bond: N2#C23
Aromatic bonds: C6:C20, C6:C22, C8:C12, C8:C26, C12:C22, C20:C26

SMILES: C=C[C@H](C#N)N/C=C/c1ccc(Cl)cc1

Atoms in the order of the SMILES: C1, C17, C19, C23, N2, N5, C3, C15, C8, C26, C20, C6, Cl14, C22, C12